**Computed vibrations of C[Si](C)(C)[C@]1(Br)CC[C@H](CN)[C@H]2CCCC[C@H]21, C14H28BrNSi (gas phase, harmonic)**

Harmonic vibrations (cm^-1): 23, 47, 81, 90, 114, 120, 126, 139, 160, 167, 181, 186, 189, 201, 225, 241, 247, 249, 261, 266, 312, 322, 349, 393, 417, 423, 444, 470, 505, 521, 620, 640, 660, 686, 695, 701, 742, 767, 774, 779, 819, 823, 858, 860, 865, 867, 870, 894, 908, 925, 930, 967, 1002, 1012, 1036, 1066, 1073, 1078, 1097, 1111, 1127, 1130, 1154, 1167, 1173, 1218, 1238, 1262, 1279, 1286, 1289, 1296, 1301, 1317, 1331, 1341, 1349, 1366, 1372, 1380, 1383, 1388, 1394, 1396, 1403, 1405, 1414, 1457, 1460, 1463, 1469, 1471, 1479, 1485, 1487, 1494, 1495, 1495, 1499, 1509, 1664, 2968, 2981, 2997, 3007, 3008, 3015, 3023, 3029, 3031, 3032, 3033, 3036, 3046, 3071, 3077, 3080, 3093, 3096, 3097, 3104, 3108, 3109, 3110, 3113, 3120, 3134, 3501, 3589
Zero-point energy: 252.0 kcal/mol
Entropy at 298.15 K (vibrations below 60 cm^-1 counted as 60): 609.2 J/(mol K)
Rotational constants (GHz): 0.429, 0.295, 0.253